**Enthalpies of homolysis, computed (gas phase, 298.15 K, from a machine-learned potential, ±0.02 eV)**

CS(=O)(=O)c1coc(-c2ccccc2)n1:

bond: radicals formed | enthalpy of homolysis (eV)
- C-S: [CH3] (methyl radical) + O=[S](=O)c1coc(-c2ccccc2)n1 | 3.209
- C-S: C[S](=O)=O + [c]1coc(-c2ccccc2)n1 | 3.746
- C-H: [CH2]S(=O)(=O)c1coc(-c2ccccc2)n1 + [H] (hydrogen atom) | 4.547
- C-H: CS(=O)(=O)c1coc(-c2cc[c]cc2)n1 + [H] (hydrogen atom) | 4.906
- C-H: CS(=O)(=O)c1coc(-c2c[c]ccc2)n1 + [H] (hydrogen atom) | 4.909
- C-H: CS(=O)(=O)c1coc(-c2[c]cccc2)n1 + [H] (hydrogen atom) | 4.940
- C-H: CS(=O)(=O)c1[c]oc(-c2ccccc2)n1 + [H] (hydrogen atom) | 5.359
- C-C: CS(=O)(=O)c1co[c]n1 + [c]1ccccc1 (phenyl radical) | 5.615

CS(=O)(=O)c1coc(C#N)n1:

- C-S: [CH3] (methyl radical) + N#Cc1nc([S](=O)=O)co1 | 3.250
- C-S: C[S](=O)=O + N#Cc1n[c]co1 | 3.674
- C-H: [CH2]S(=O)(=O)c1coc(C#N)n1 + [H] (hydrogen atom) | 4.552
- C-H: CS(=O)(=O)c1[c]oc(C#N)n1 + [H] (hydrogen atom) | 5.394
- C-C: CS(=O)(=O)c1co[c]n1 + [C]#N | 5.734

CS(=O)(=O)c1coc(C(=O)O)n1:

- C-S: [CH3] (methyl radical) + O=C(O)c1nc([S](=O)=O)co1 | 3.231
- C-S: C[S](=O)=O + O=C(O)c1n[c]co1 | 3.681
- C-H: [CH2]S(=O)(=O)c1coc(C(=O)O)n1 + [H] (hydrogen atom) | 4.548
- C-C: CS(=O)(=O)c1co[c]n1 + O=[C]O | 4.662
- C-O: CS(=O)(=O)c1coc([C]=O)n1 + [OH] (hydroxyl radical) | 4.760
- O-H: CS(=O)(=O)c1coc(C([O])=O)n1 + [H] (hydrogen atom) | 4.858
- C-H: CS(=O)(=O)c1[c]oc(C(=O)O)n1 + [H] (hydrogen atom) | 5.379

CS(=O)(=O)c1coc(C(F)(F)F)n1:

- C-S: [CH3] (methyl radical) + O=[S](=O)c1coc(C(F)(F)F)n1 | 3.243
- C-S: C[S](=O)=O + FC(F)(F)c1n[c]co1 | 3.696
- C-H: [CH2]S(=O)(=O)c1coc(C(F)(F)F)n1 + [H] (hydrogen atom) | 4.551
- C-C: CS(=O)(=O)c1co[c]n1 + F[C](F)F | 4.788
- C-F: CS(=O)(=O)c1coc([C](F)F)n1 + [F] (fluorine atom) | 5.103
- C-H: CS(=O)(=O)c1[c]oc(C(F)(F)F)n1 + [H] (hydrogen atom) | 5.393

CS(=O)(=O)c1coc(C2CC2)n1:

- C-S: [CH3] (methyl radical) + O=[S](=O)c1coc(C2CC2)n1 | 3.203
- C-S: C[S](=O)=O + [c]1coc(C2CC2)n1 | 3.759
- C-H: CS(=O)(=O)c1coc([C]2CC2)n1 + [H] (hydrogen atom) | 4.393
- C-H: [CH2]S(=O)(=O)c1coc(C2CC2)n1 + [H] (hydrogen atom) | 4.547
- C-H: CS(=O)(=O)c1coc(C2[CH]C2)n1 + [H] (hydrogen atom) | 4.743
- C-H: CS(=O)(=O)c1[c]oc(C2CC2)n1 + [H] (hydrogen atom) | 5.358
- C-C: CS(=O)(=O)c1co[c]n1 + [CH]1CC1 | 5.413

CS(=O)(=O)c1coc(CO)n1:

- C-S: [CH3] (methyl radical) + O=[S](=O)c1coc(CO)n1 | 3.219
- C-O: [CH2]c1nc(S(C)(=O)=O)co1 + [OH] (hydroxyl radical) | 3.523
- C-H: CS(=O)(=O)c1coc([CH]O)n1 + [H] (hydrogen atom) | 3.541
- C-S: C[S](=O)=O + OCc1n[c]co1 | 3.735
- C-H: [CH2]S(=O)(=O)c1coc(CO)n1 + [H] (hydrogen atom) | 4.548
- O-H: CS(=O)(=O)c1coc(C[O])n1 + [H] (hydrogen atom) | 4.664
- C-C: CS(=O)(=O)c1co[c]n1 + [CH2]O | 4.736
- C-H: CS(=O)(=O)c1[c]oc(CO)n1 + [H] (hydrogen atom) | 5.371

CS(=O)(=O)c1coc(N)n1:

- C-S: [CH3] (methyl radical) + Nc1nc([S](=O)=O)co1 | 3.206
- C-S: C[S](=O)=O + Nc1n[c]co1 | 3.771
- N-H: CS(=O)(=O)c1coc([NH])n1 + [H] (hydrogen atom) | 3.983
- C-H: [CH2]S(=O)(=O)c1coc(N)n1 + [H] (hydrogen atom) | 4.545
- C-N: CS(=O)(=O)c1co[c]n1 + [NH2] (amino radical) | 5.087
- C-H: CS(=O)(=O)c1[c]oc(N)n1 + [H] (hydrogen atom) | 5.383

CS(=O)(=O)c1coc(S(C)(=O)=O)n1:

- C-S: [CH3] (methyl radical) + CS(=O)(=O)c1nc([S](=O)=O)co1 | 3.234
- C-S: CS(=O)(=O)c1coc([S](=O)=O)n1 + [CH3] (methyl radical) | 3.269
- C-S: CS(=O)(=O)c1co[c]n1 + C[S](=O)=O | 3.484
- C-S: C[S](=O)=O + CS(=O)(=O)c1n[c]co1 | 3.701
- C-H: [CH2]S(=O)(=O)c1coc(S(C)(=O)=O)n1 + [H] (hydrogen atom) | 4.550
- C-H: [CH2]S(=O)(=O)c1nc(S(C)(=O)=O)co1 + [H] (hydrogen atom) | 4.571
- C-H: CS(=O)(=O)c1[c]oc(S(C)(=O)=O)n1 + [H] (hydrogen atom) | 5.390